# Reaction enthalpies from bond strengths, computed (gas phase, 298.15 K, bond dissociation enthalpies in kJ/mol, machine-learned potential, ±1.9 kJ/mol)

OCc1cnc(Br)nn1 + CCl -> C + OC(Cl)c1cnc(Br)nn1; broken H-C in OCc1cnc(Br)nn1 329.1, C-Cl in CCl 349.7; formed H-C in C 438.0, C-Cl in OC(Cl)c1cnc(Br)nn1 273.7; ΔH 678.8 - 711.7 = -32.9 kJ/mol

OCc1conn1 + Cl -> OC(Cl)c1conn1 + [H][H]; broken C-H in OCc1conn1 356.0, Cl-H in Cl 431.1; formed C-Cl in OC(Cl)c1conn1 296.4, H-H in [H][H] 435.4; ΔH 787.1 - 731.8 = 55.3 kJ/mol

OCc1n[nH]nc1S + [H][H] -> CO + Sc1cn[nH]n1; broken C-C in OCc1n[nH]nc1S 457.5, H-H in [H][H] 435.4; formed C-H in CO 401.6, C-H in Sc1cn[nH]n1 504.6; ΔH 892.9 - 906.2 = -13.3 kJ/mol